## Calculated electron affinities of radicals (isolated molecules, 298.15 K, ±0.03 eV)

radical	anion	electron affinity (eV)
N#C[CH]CC(O)(O)[SiH3]	N#C[CH-]CC(O)(O)[SiH3]	2.158
N#CCCC([O])(O)[SiH3]	N#CCCC([O-])(O)[SiH3]	2.801
N#C[CH]CC(O)(O)c1ccc(N)cc1	N#C[CH-]CC(O)(O)c1ccc(N)cc1	2.016
N#CCCC([O])(O)c1ccc(N)cc1	N#CCCC([O-])(O)c1ccc(N)cc1	3.168
N#CCCC(O)(O)c1ccc([NH])cc1	N#CCCC(O)(O)c1ccc([NH-])cc1	2.124
N#C[CH]CC(O)O	N#C[CH-]CC(O)O	2.056
N#CCCC([O])O	N#CCCC([O-])O	2.994
N#Cc1ccc(C([O])(O)CC=O)cc1	N#Cc1ccc(C([O-])(O)CC=O)cc1	3.553
N#Cc1ccc(C(O)(O)[CH]C=O)cc1	N#Cc1ccc(C(O)(O)[CH-]C=O)cc1	3.116
N#Cc1ccc(C([O])(O)CCCl)cc1	N#Cc1ccc(C([O-])(O)CCCl)cc1	3.553
N#Cc1ccc(C([O])(O)C[SiH3])cc1	N#Cc1ccc(C([O-])(O)C[SiH3])cc1	3.294
N#Cc1ccc(CC([O])(O)C(F)(F)F)cc1	N#Cc1ccc(CC([O-])(O)C(F)(F)F)cc1	3.827
N#Cc1ccc(CC([O])(O)O)cc1	N#Cc1ccc(CC([O-])(O)O)cc1	3.647